Calculated geometry (gas phase, Å, at the energy minimum)

25
C11H14
H -0.38 -4.09 -0.30
C -0.96 0.65 0.87
H -2.24 -1.65 -0.20
H -0.60 -1.96 1.90
C -0.06 -1.47 -0.16
C 0.99 2.18 -0.44
C 0.93 0.80 -0.60
C -0.03 0.02 0.04
H 0.75 -1.76 -0.84
H 1.65 3.28 -2.17
H 2.25 3.91 -0.64
C -0.06 -2.42 1.06
C -0.91 2.03 1.04
C 0.05 2.79 0.39
H 0.08 3.86 0.53
C 2.01 3.00 -1.18
C -1.37 -2.16 -0.61
H 2.94 2.44 -1.31
H -1.71 0.07 1.38
H -1.76 -3.89 0.80
H -1.52 -2.32 -1.68
C -0.97 -3.37 0.26
H 0.90 -2.78 1.42
H -1.63 2.51 1.69
H 1.66 0.31 -1.25
SMILES: Cc1cccc(C2CCC2)c1

19
C8H10O
C 0.71 0.75 -1.79
H 1.88 -0.38 2.48
H -1.43 -2.82 -0.76
H 1.16 1.13 -2.69
C -1.90 -1.83 -0.80
C 0.95 1.25 1.97
H -0.58 -0.60 -2.84
C 1.12 1.23 -0.54
C -0.45 -0.25 0.52
C 0.53 0.73 0.62
H 0.14 1.82 2.43
C -0.86 -0.75 -0.71
O 1.24 0.21 2.89
H -0.90 -0.63 1.43
C -0.27 -0.23 -1.87
H -2.60 -1.77 0.02
H 1.89 1.99 -0.48
H -2.45 -1.77 -1.73
H 1.81 1.92 1.85
SMILES: Cc1cccc(CO)c1

23
C9H13P
H 1.30 -0.70 -4.06
C 0.94 0.60 0.56
H -2.69 1.70 2.52
C -0.33 -0.58 -1.10
P -1.73 -0.13 1.25
H 2.93 1.13 -0.00
H 1.03 1.05 1.55
H -0.38 -1.13 -3.73
H -0.64 -1.82 2.61
C -0.98 -0.80 2.79
H -0.98 2.03 2.19
C 0.64 -1.18 -3.34
H -0.13 -0.20 3.13
C -1.90 1.63 1.77
H -1.26 -1.06 -1.40
C 2.01 0.65 -0.31
H -2.19 2.23 0.91
H -1.73 -0.83 3.57
C -0.26 -0.02 0.18
H 0.92 -2.24 -3.29
H 2.76 0.13 -2.25
C 1.92 0.08 -1.58
C 0.74 -0.54 -1.99
SMILES: Cc1cccc(P(C)C)c1

16
C7H8S
C 1.03 1.15 0.03
C 1.82 0.08 -0.40
H -0.54 -2.36 -0.40
C -2.37 -0.51 0.41
C -0.90 -0.32 0.14
C -0.10 -1.38 -0.28
H -2.95 -0.29 -0.49
S 1.67 2.78 0.26
H 2.87 0.23 -0.61
C -0.32 0.94 0.30
H 1.86 -2.00 -0.88
H -0.93 1.77 0.64
C 1.25 -1.17 -0.55
H -2.58 -1.54 0.69
H -2.72 0.14 1.20
H 2.93 2.49 -0.06
SMILES: Cc1cccc(S)c1

22
C11H9ClO
C 1.76 1.55 0.92
H 2.77 0.46 2.48
C 1.43 -1.90 2.44
H 2.37 2.43 1.04
C -2.60 0.64 -2.84
H -1.07 2.22 -2.36
C -2.78 -0.57 -2.25
C -1.50 1.25 -2.16
H 0.54 -2.52 2.51
O -1.87 -0.75 -1.25
H -0.43 -1.60 0.50
H 1.76 -1.62 3.43
C 0.76 1.53 -0.04
H -3.47 -1.38 -2.41
C -1.10 0.37 -1.20
C 1.98 0.44 1.73
C 1.19 -0.70 1.58
H -3.17 1.04 -3.65
Cl 2.71 -2.94 1.75
C -0.04 0.39 -0.20
H 0.59 2.40 -0.66
C 0.18 -0.72 0.62
SMILES: ClCc1cccc(-c2ccco2)c1